## Conformers, computed (isolated molecules, atoms numbered as in the SMILES, hydrogens last, machine-learned potential, ±0.4 kJ/mol)

### NCc1cccc(NCC2CC2)c1

conformer,shape,relative energy (kJ/mol)
1,H14-N1-C2-C3 -57°; N1-C2-C3-C4 -89°; C6-C7-N8-C9 163°; C7-N8-C9-C10 -173°; N8-C9-C10-C11 82°,0.00
2,H14-N1-C2-C3 -63°; N1-C2-C3-C4 -43°; C6-C7-N8-C9 19°; C7-N8-C9-C10 172°; N8-C9-C10-C11 -152°,1.66
3,H14-N1-C2-C3 179°; N1-C2-C3-C4 -42°; C6-C7-N8-C9 -163°; C7-N8-C9-C10 171°; N8-C9-C10-C11 -153°,1.86
4,H14-N1-C2-C3 -58°; N1-C2-C3-C4 90°; C6-C7-N8-C9 157°; C7-N8-C9-C10 -65°; N8-C9-C10-C11 -153°,2.52
5,H14-N1-C2-C3 58°; N1-C2-C3-C4 -90°; C6-C7-N8-C9 -164°; C7-N8-C9-C10 169°; N8-C9-C10-C11 79°,2.93

### NCc1cccc(NCc2ccccc2)c1

conformer,shape,relative energy (kJ/mol)
1,H17-N1-C2-C3 -177°; N1-C2-C3-C4 -145°; C6-C7-N8-C9 20°; C7-N8-C9-C10 -82°; N8-C9-C10-C11 -20°,0.00
2,H17-N1-C2-C3 57°; N1-C2-C3-C4 -85°; C6-C7-N8-C9 -19°; C7-N8-C9-C10 81°; N8-C9-C10-C11 27°,0.12
3,H17-N1-C2-C3 -178°; N1-C2-C3-C4 -141°; C6-C7-N8-C9 164°; C7-N8-C9-C10 -173°; N8-C9-C10-C11 -67°,0.85
4,H17-N1-C2-C3 58°; N1-C2-C3-C4 -89°; C6-C7-N8-C9 -163°; C7-N8-C9-C10 173°; N8-C9-C10-C11 -106°,1.04
5,H17-N1-C2-C3 59°; N1-C2-C3-C4 -77°; C6-C7-N8-C9 19°; C7-N8-C9-C10 173°; N8-C9-C10-C11 67°,1.27